Electron affinities of radicals (calculated, gas phase, 298.15 K, from a machine-learned potential, ±2 kJ/mol)

radical	anion	electron affinity (kJ/mol)
[C]#Cc1ccccc1C	[C-]#Cc1ccccc1C	307.6